Calculated reaction energies (isolated molecules, 298.15 K, ±3 kJ/mol)

reaction: ΔH (kJ/mol) | ΔG (kJ/mol) | log10 K
- C#CCCOC(=N)CC(C)C + chlorine, ClCl ⇌ C#CC(Cl)COC(=N)CC(C)C + hydrogen chloride, Cl: -110.5 | -105.4 | 18.5
- C#CCCOC(=N)CC(C)C + chlorine, ClCl ⇌ C#CCCOC(=N)CC(C)CCl + hydrogen chloride, Cl: -120.5 | -115.7 | 20.3